**Molecules in contact (calculated, isolated molecules, best geometry found, against the relaxed molecules far apart, ±0.4 kJ/mol)**

pair: binding energy (kJ/mol)
- C1=CC1[C@@H]1CO1 with hydrogen chloride (Cl): 32
- dimethyl ether (COC) with hydrazine (NN): 20
- CP(C)CCCl with trimethylamine (CN(C)C): 22
- cyanide ([C-]#N) with benzonitrile (N#Cc1ccccc1): 65
- dimethyl sulfide (CSC) with furan (c1ccoc1): 14
- O=CCC(=O)O with benzene (c1ccccc1): 21